Proton affinities (calculated, gas phase, 298.15 K, machine-learned potential, ±0.5 kcal/mol)

**COCC(N)CP(C)C**

{"ion_formed": "COCC(N)C[PH+](C)C", "atom": "P", "proton_affinity_kcal_per_mol": 238.1}
{"ion_formed": "COCC([NH3+])CP(C)C", "atom": "N", "proton_affinity_kcal_per_mol": 230.6}

**COCC(N)O**

{"ion_formed": "COCC([NH3+])O", "atom": "N", "proton_affinity_kcal_per_mol": 218.4}

**COCCC(C)N**

{"ion_formed": "COCCC(C)[NH3+]", "atom": "N", "proton_affinity_kcal_per_mol": 232.9}

**CS(=O)(=O)CC(N)CN**

{"ion_formed": "CS(=O)(=O)CC(N)C[NH3+]", "atom": "N", "proton_affinity_kcal_per_mol": 232.6}
{"ion_formed": "CS(=O)(=O)CC([NH3+])CN", "atom": "N", "proton_affinity_kcal_per_mol": 229.4}

**CSC(N)CCC(=O)O**

{"ion_formed": "CSC([NH3+])CCC(=O)O", "atom": "N", "proton_affinity_kcal_per_mol": 226.3}
{"ion_formed": "C[SH+]C(N)CCC(=O)O", "atom": "S", "proton_affinity_kcal_per_mol": 210.7}

**CSC(N)CCC(C)=O**

{"ion_formed": "CSC([NH3+])CCC(C)=O", "atom": "N", "proton_affinity_kcal_per_mol": 227.9}
{"ion_formed": "C[SH+]C(N)CCC(C)=O", "atom": "S", "proton_affinity_kcal_per_mol": 211.1}

**CSCC(N)CC(C)=O**

{"ion_formed": "CSCC([NH3+])CC(C)=O", "atom": "N", "proton_affinity_kcal_per_mol": 229.3}
{"ion_formed": "C[SH+]CC(N)CC(C)=O", "atom": "S", "proton_affinity_kcal_per_mol": 211.1}